Calculated positions (Å), molecules relaxed and distorted. Atoms in the order of the SMILES, hydrogens last

CC/C=C/Cc1ccc(OC)cc1

Relaxed:
atom x y z
C1 1.412 3.983 1.831
C2 2.243 2.740 2.141
C3 1.392 1.517 2.289
C4 1.480 0.434 1.518
C5 0.601 -0.776 1.644
C6 -0.194 -1.033 0.386
C7 0.014 -2.165 -0.389
C8 -0.711 -2.397 -1.560
C9 -1.669 -1.475 -1.962
O10 -2.437 -1.596 -3.078
C11 -2.213 -2.734 -3.885
C12 -1.891 -0.328 -1.194
C13 -1.159 -0.115 -0.042
H14 0.677 4.163 2.615
H15 0.874 3.860 0.891
H16 2.042 4.867 1.751
H17 2.803 2.908 3.064
H18 2.977 2.574 1.350
H19 0.642 1.540 3.075
H20 2.219 0.410 0.720
H21 -0.074 -0.638 2.491
H22 1.210 -1.656 1.858
H23 0.756 -2.891 -0.080
H24 -0.519 -3.291 -2.133
H25 -2.901 -2.650 -4.719
H26 -2.418 -3.655 -3.336
H27 -1.188 -2.758 -4.259
H28 -2.640 0.378 -1.525
H29 -1.330 0.782 0.540

17.7 kcal/mol higher:
atom x y z
C1 1.413 3.965 1.798
C2 2.214 2.761 2.099
C3 1.363 1.487 2.274
C4 1.487 0.405 1.512
C5 0.584 -0.774 1.703
C6 -0.206 -1.006 0.404
C7 0.067 -2.164 -0.350
C8 -0.740 -2.408 -1.540
C9 -1.722 -1.473 -1.970
O10 -2.437 -1.587 -3.070
C11 -2.210 -2.729 -3.879
C12 -1.906 -0.342 -1.183
C13 -1.133 -0.124 -0.042
H14 0.698 4.174 2.614
H15 0.892 3.889 0.890
H16 2.085 4.888 1.763
H17 2.803 2.902 3.102
H18 2.997 2.548 1.375
H19 0.680 1.558 3.076
H20 2.209 0.397 0.777
H21 -0.130 -0.625 2.489
H22 1.221 -1.649 1.841
H23 0.740 -2.913 -0.037
H24 -0.563 -3.303 -2.137
H25 -2.891 -2.663 -4.721
H26 -2.415 -3.624 -3.344
H27 -1.176 -2.757 -4.245
H28 -2.621 0.325 -1.495
H29 -1.322 0.729 0.593

C=C[C@@H](N)OC(=O)CCCl

Relaxed:
atom x y z
C1 -1.166 1.512 -2.788
C2 -1.110 1.079 -1.531
C3 -0.603 -0.271 -1.134
N4 0.151 -0.909 -2.147
O5 0.156 -0.017 0.104
C6 0.407 -1.102 0.845
O7 0.110 -2.226 0.523
C8 1.141 -0.756 2.117
C9 0.661 0.519 2.775
Cl10 -1.062 0.385 3.232
H11 -1.560 2.491 -3.016
H12 -0.834 0.892 -3.607
H13 -1.463 1.694 -0.714
H14 -1.420 -0.930 -0.841
H15 0.428 -1.835 -1.858
H16 0.963 -0.367 -2.406
H17 1.048 -1.606 2.789
H18 2.198 -0.637 1.864
H19 1.212 0.716 3.689
H20 0.741 1.367 2.105

8.2 kcal/mol higher:
atom x y z
C1 -1.126 1.414 -2.765
C2 -1.110 1.079 -1.531
C3 -0.603 -0.271 -1.134
N4 0.151 -0.909 -2.147
O5 0.156 -0.017 0.104
C6 0.407 -1.102 0.845
O7 0.110 -2.226 0.523
C8 1.141 -0.756 2.117
C9 0.661 0.519 2.775
Cl10 -1.062 0.385 3.232
H11 -1.560 2.491 -3.016
H12 -0.834 0.892 -3.607
H13 -1.463 1.694 -0.714
H14 -1.420 -0.930 -0.841
H15 0.428 -1.835 -1.858
H16 0.963 -0.367 -2.406
H17 1.048 -1.606 2.789
H18 2.198 -0.637 1.864
H19 1.212 0.716 3.689
H20 0.741 1.367 2.105

C[S@@](=O)CBc1ccccc1

73.5 kcal/mol higher:
atom x y z
C1 -0.100 2.122 2.484
S2 1.796 2.290 1.968
O3 2.436 1.815 3.132
C4 1.840 0.641 1.074
B5 0.742 0.831 -0.397
C6 -0.117 -0.301 -0.856
C7 -0.090 -1.617 -0.375
C8 -0.894 -2.628 -0.912
C9 -1.633 -2.296 -2.048
C10 -1.638 -1.066 -2.661
C11 -0.781 -0.111 -2.015
H12 -0.279 2.997 3.043
H13 -0.559 2.210 1.558
H14 -0.337 1.158 2.878
H15 2.757 0.579 0.656
H16 1.645 -0.086 1.607
H17 0.876 1.960 -0.938
H18 0.381 -1.839 0.443
H19 -0.956 -3.656 -0.543
H20 -2.219 -3.074 -2.442
H21 -2.218 -0.651 -3.503
H22 -0.819 0.886 -2.454

Relaxed:
atom x y z
C1 -0.019 2.116 2.398
S2 1.735 2.151 2.003
O3 2.444 1.820 3.261
C4 1.720 0.666 0.977
B5 0.814 0.828 -0.291
C6 -0.040 -0.302 -0.892
C7 -0.090 -1.596 -0.346
C8 -0.874 -2.588 -0.916
C9 -1.632 -2.305 -2.050
C10 -1.602 -1.033 -2.613
C11 -0.813 -0.046 -2.037
H12 -0.203 2.931 3.092
H13 -0.606 2.259 1.490
H14 -0.250 1.162 2.870
H15 2.762 0.564 0.650
H16 1.496 -0.174 1.638
H17 0.786 1.897 -0.827
H18 0.493 -1.826 0.537
H19 -0.900 -3.578 -0.482
H20 -2.246 -3.076 -2.493
H21 -2.191 -0.817 -3.493
H22 -0.786 0.943 -2.476

CC(=O)N[C@@H](Br)CC1CC1

197.4 kcal/mol higher:
atom x y z
C1 0.952 1.822 2.686
C2 1.758 0.933 1.560
O3 2.914 0.543 1.556
N4 0.727 0.335 0.745
C5 1.159 -0.723 -0.186
Br6 1.128 -2.462 0.739
C7 0.317 -0.705 -1.395
C8 -1.056 -1.120 -1.305
C9 -2.119 -0.608 -1.830
C10 -1.871 0.296 -1.011
H11 1.755 2.356 2.831
H12 0.838 1.025 3.478
H13 0.199 2.190 2.270
H14 -0.249 0.274 0.716
H15 2.180 -0.571 -0.307
H16 0.796 -1.798 -1.873
H17 0.533 0.075 -1.908
H18 -1.423 -1.760 -0.475
H19 -1.783 -0.258 -3.089
H20 -3.066 -1.218 -2.193
H21 -2.707 0.050 -0.162
H22 -1.570 1.453 -0.902

Relaxed:
atom x y z
C1 1.069 1.724 2.659
C2 1.703 0.823 1.632
O3 2.895 0.606 1.580
N4 0.820 0.251 0.746
C5 1.225 -0.777 -0.131
Br6 1.181 -2.556 0.785
C7 0.368 -0.853 -1.381
C8 -1.107 -0.992 -1.114
C9 -2.080 -0.570 -2.171
C10 -1.956 0.238 -0.909
H11 1.795 2.469 2.970
H12 0.798 1.124 3.526
H13 0.173 2.211 2.280
H14 -0.168 0.351 0.912
H15 2.280 -0.654 -0.347
H16 0.721 -1.686 -1.988
H17 0.547 0.068 -1.945
H18 -1.382 -1.864 -0.537
H19 -1.675 -0.140 -3.077
H20 -2.970 -1.164 -2.308
H21 -2.766 0.191 -0.197
H22 -1.471 1.201 -0.988

CC(=O)C/C=N\C(=O)COC(C)=O

Relaxed:
atom x y z
C1 2.814 -0.902 0.398
C2 1.962 0.166 -0.218
O3 1.824 0.286 -1.417
C4 1.258 1.098 0.757
C5 0.240 1.944 0.061
N6 -1.014 1.947 0.265
C7 -1.619 1.193 1.270
O8 -1.514 1.435 2.449
C9 -2.606 0.148 0.779
O10 -2.347 -0.317 -0.544
C11 -1.217 -1.035 -0.667
C12 -0.954 -1.430 -2.084
O13 -0.501 -1.282 0.274
H14 3.437 -1.365 -0.361
H15 3.428 -0.497 1.202
H16 2.147 -1.649 0.831
H17 2.023 1.747 1.195
H18 0.823 0.517 1.568
H19 0.610 2.606 -0.717
H20 -2.599 -0.672 1.491
H21 -3.593 0.600 0.738
H22 -0.428 -2.380 -2.098
H23 -1.874 -1.482 -2.656
H24 -0.301 -0.673 -2.518

207.3 kcal/mol higher:
atom x y z
C1 2.701 -1.099 0.422
C2 2.098 0.319 -0.172
O3 1.774 0.375 -1.462
C4 1.200 1.006 0.814
C5 0.312 1.994 -0.116
N6 -1.046 1.925 0.298
C7 -1.507 1.180 1.234
O8 -1.501 1.505 2.574
C9 -2.729 0.149 0.798
O10 -2.327 -0.335 -0.401
C11 -1.182 -1.099 -0.636
C12 -1.006 -1.467 -2.041
O13 -0.634 -1.262 0.235
H14 3.379 -1.406 -0.337
H15 3.409 -0.635 1.100
H16 2.142 -1.721 0.917
H17 1.949 1.849 1.221
H18 0.773 0.730 1.605
H19 0.570 2.661 -0.823
H20 -2.632 -0.481 1.587
H21 -3.676 0.488 0.713
H22 -0.529 -2.358 -2.106
H23 -1.860 -1.439 -2.674
H24 -0.467 -0.888 -2.463

[SiH3][C@H]1C=C[C@@H](c2ccco2)C=C1

5.7 kcal/mol higher:
atom x y z
Si1 -0.398 -2.430 -1.794
C2 1.192 -1.722 -1.056
C3 1.399 -0.302 -1.601
C4 1.305 0.763 -0.825
C5 1.002 0.719 0.628
C6 -0.308 1.386 0.947
C7 -0.717 2.486 1.655
C8 -2.120 2.555 1.588
C9 -2.509 1.505 0.802
O10 -1.431 0.785 0.357
C11 1.088 -0.690 1.224
C12 1.167 -1.731 0.414
H13 -0.526 -3.788 -1.326
H14 -1.549 -1.635 -1.372
H15 -0.312 -2.409 -3.270
H16 1.984 -2.362 -1.459
H17 1.610 -0.226 -2.629
H18 1.423 1.742 -1.309
H19 1.748 1.356 1.148
H20 -0.066 3.113 2.217
H21 -2.758 3.284 2.040
H22 -3.463 1.167 0.450
H23 0.986 -0.789 2.268
H24 1.179 -2.728 0.858

Relaxed:
atom x y z
Si1 -0.393 -2.427 -1.790
C2 1.204 -1.701 -1.080
C3 1.401 -0.312 -1.597
C4 1.301 0.777 -0.835
C5 0.995 0.737 0.638
C6 -0.328 1.367 0.939
C7 -0.695 2.448 1.676
C8 -2.122 2.536 1.582
C9 -2.507 1.503 0.797
O10 -1.429 0.778 0.394
C11 1.066 -0.666 1.183
C12 1.165 -1.750 0.414
H13 -0.542 -3.825 -1.331
H14 -1.550 -1.630 -1.350
H15 -0.314 -2.420 -3.267
H16 2.003 -2.353 -1.451
H17 1.620 -0.203 -2.653
H18 1.433 1.757 -1.277
H19 1.727 1.356 1.167
H20 -0.029 3.098 2.216
H21 -2.766 3.267 2.038
H22 -3.461 1.159 0.446
H23 1.018 -0.770 2.260
H24 1.202 -2.728 0.880